Conformers (computed, gas phase, atoms numbered as in the SMILES, hydrogens last, machine-learned potential, ±0.1 kcal/mol):

**CNC(=O)OCSC**

{"conformer": "1", "shape": "C1-N2-C3-O4 9°; N2-C3-O5-C6 -178°; C3-O5-C6-S7 -180°; O5-C6-S7-C8 -70°", "delta_e_kcal_per_mol": 0.00}
{"conformer": "2", "shape": "C1-N2-C3-O4 174°; N2-C3-O5-C6 178°; C3-O5-C6-S7 -93°; O5-C6-S7-C8 87°", "delta_e_kcal_per_mol": 0.16}
{"conformer": "3", "shape": "C1-N2-C3-O4 172°; N2-C3-O5-C6 -178°; C3-O5-C6-S7 179°; O5-C6-S7-C8 -70°", "delta_e_kcal_per_mol": 1.22}
{"conformer": "4", "shape": "C1-N2-C3-O4 -7°; N2-C3-O5-C6 178°; C3-O5-C6-S7 179°; O5-C6-S7-C8 180°", "delta_e_kcal_per_mol": 2.96}
{"conformer": "5", "shape": "C1-N2-C3-O4 174°; N2-C3-O5-C6 -179°; C3-O5-C6-S7 180°; O5-C6-S7-C8 179°", "delta_e_kcal_per_mol": 4.11}

**COC(=O)CNC(=O)OCC#N**

{"conformer": "1", "shape": "C1-O2-C3-O4 0°; O2-C3-C5-N6 -178°; C3-C5-N6-C7 -176°; C5-N6-C7-O8 -3°; N6-C7-O9-C10 -177°", "delta_e_kcal_per_mol": 0.00}
{"conformer": "2", "shape": "C1-O2-C3-O4 -1°; O2-C3-C5-N6 -177°; C3-C5-N6-C7 78°; C5-N6-C7-O8 16°; N6-C7-O9-C10 -175°", "delta_e_kcal_per_mol": 0.50}
{"conformer": "3", "shape": "C1-O2-C3-O4 0°; O2-C3-C5-N6 176°; C3-C5-N6-C7 -75°; C5-N6-C7-O8 -16°; N6-C7-O9-C10 179°", "delta_e_kcal_per_mol": 0.67}
{"conformer": "4", "shape": "C1-O2-C3-O4 1°; O2-C3-C5-N6 173°; C3-C5-N6-C7 -92°; C5-N6-C7-O8 -16°; N6-C7-O9-C10 -180°", "delta_e_kcal_per_mol": 0.89}

**COC(=O)CNC(=O)OCC(=O)OC**

{"conformer": "1", "shape": "C1-O2-C3-O4 0°; O2-C3-C5-N6 178°; C3-C5-N6-C7 167°; C5-N6-C7-O8 7°; N6-C7-O9-C10 173°", "delta_e_kcal_per_mol": 0.00}
{"conformer": "2", "shape": "C1-O2-C3-O4 0°; O2-C3-C5-N6 -174°; C3-C5-N6-C7 81°; C5-N6-C7-O8 14°; N6-C7-O9-C10 -174°", "delta_e_kcal_per_mol": 0.66}
{"conformer": "3", "shape": "C1-O2-C3-O4 -5°; O2-C3-C5-N6 -10°; C3-C5-N6-C7 -65°; C5-N6-C7-O8 -19°; N6-C7-O9-C10 -176°", "delta_e_kcal_per_mol": 0.94}
{"conformer": "4", "shape": "C1-O2-C3-O4 -1°; O2-C3-C5-N6 176°; C3-C5-N6-C7 169°; C5-N6-C7-O8 -169°; N6-C7-O9-C10 -172°", "delta_e_kcal_per_mol": 1.25}

**COC(=O)CNC(=O)OCC(C)(C)C**

{"conformer": "1", "shape": "C1-O2-C3-O4 0°; O2-C3-C5-N6 -174°; C3-C5-N6-C7 73°; C5-N6-C7-O8 19°; N6-C7-O9-C10 177°", "delta_e_kcal_per_mol": 0.00}
{"conformer": "2", "shape": "C1-O2-C3-O4 0°; O2-C3-C5-N6 179°; C3-C5-N6-C7 177°; C5-N6-C7-O8 4°; N6-C7-O9-C10 -176°", "delta_e_kcal_per_mol": 0.29}
{"conformer": "3", "shape": "C1-O2-C3-O4 0°; O2-C3-C5-N6 -180°; C3-C5-N6-C7 180°; C5-N6-C7-O8 0°; N6-C7-O9-C10 -180°", "delta_e_kcal_per_mol": 0.31}
{"conformer": "4", "shape": "C1-O2-C3-O4 0°; O2-C3-C5-N6 174°; C3-C5-N6-C7 -79°; C5-N6-C7-O8 -17°; N6-C7-O9-C10 178°", "delta_e_kcal_per_mol": 0.57}
{"conformer": "5", "shape": "C1-O2-C3-O4 -1°; O2-C3-C5-N6 -174°; C3-C5-N6-C7 75°; C5-N6-C7-O8 17°; N6-C7-O9-C10 -176°", "delta_e_kcal_per_mol": 0.59}